Conformers (computed, isolated molecules, atoms numbered as in the SMILES, hydrogens last, machine-learned potential, ±0.4 kJ/mol):

O=C(C[C@H]1CNc2c(O)nnc(O)c2C1)[C@H]1CCSC1

{"conformer": "1", "shape": "O1-C2-C3-C4 -4°; C2-C3-C4-C5 162°; C7-C8-O9-H27 -179°; N11-C12-O13-H28 0°; O1-C2-C16-C17 -82°", "delta_e_kj_per_mol": 0.0}
{"conformer": "2", "shape": "O1-C2-C3-C4 7°; C2-C3-C4-C5 69°; C7-C8-O9-H27 180°; N11-C12-O13-H28 0°; O1-C2-C16-C17 -5°", "delta_e_kj_per_mol": 0.9}
{"conformer": "3", "shape": "O1-C2-C3-C4 -21°; C2-C3-C4-C5 171°; C7-C8-O9-H27 180°; N11-C12-O13-H28 -1°; O1-C2-C16-C17 -20°", "delta_e_kj_per_mol": 1.9}
{"conformer": "4", "shape": "O1-C2-C3-C4 -16°; C2-C3-C4-C5 170°; C7-C8-O9-H27 180°; N11-C12-O13-H28 -1°; O1-C2-C16-C17 -118°", "delta_e_kj_per_mol": 3.8}
{"conformer": "5", "shape": "O1-C2-C3-C4 -75°; C2-C3-C4-C5 67°; C7-C8-O9-H27 179°; N11-C12-O13-H28 0°; O1-C2-C16-C17 -8°", "delta_e_kj_per_mol": 4.2}

O=C(C[C@H]1CNc2c(O)nnc(O)c2C1)[C@@H]1CCSC1

{"conformer": "1", "shape": "O1-C2-C3-C4 -21°; C2-C3-C4-C5 170°; C7-C8-O9-H27 180°; N11-C12-O13-H28 -1°; O1-C2-C16-C17 -15°", "delta_e_kj_per_mol": 0.0}
{"conformer": "2", "shape": "O1-C2-C3-C4 -2°; C2-C3-C4-C5 71°; C7-C8-O9-H27 180°; N11-C12-O13-H28 -1°; O1-C2-C16-C17 0°", "delta_e_kj_per_mol": 1.8}
{"conformer": "3", "shape": "O1-C2-C3-C4 -74°; C2-C3-C4-C5 69°; C7-C8-O9-H27 179°; N11-C12-O13-H28 0°; O1-C2-C16-C17 116°", "delta_e_kj_per_mol": 4.6}
{"conformer": "4", "shape": "O1-C2-C3-C4 -102°; C2-C3-C4-C5 62°; C7-C8-O9-H27 179°; N11-C12-O13-H28 0°; O1-C2-C16-C17 -6°", "delta_e_kj_per_mol": 5.3}
{"conformer": "5", "shape": "O1-C2-C3-C4 -9°; C2-C3-C4-C5 73°; C7-C8-O9-H27 180°; N11-C12-O13-H28 0°; O1-C2-C16-C17 -147°", "delta_e_kj_per_mol": 5.3}

O=C(C[C@H]1COCO[C@H]1/C(=N/O)[N+](=O)[O-])c1nnon1

{"conformer": "1", "shape": "O1-C2-C3-C4 -46°; C2-C3-C4-C5 143°; O8-C9-C10-N11 127°; C10-N11-O12-H29 179°; C9-C10-N13-O14 -60°; C3 on C4 axial; C10 on C9 equatorial", "delta_e_kj_per_mol": 0.0}
{"conformer": "2", "shape": "O1-C2-C3-C4 1°; C2-C3-C4-C5 76°; O8-C9-C10-N11 140°; C10-N11-O12-H29 -180°; C9-C10-N13-O14 -65°; C3 on C4 axial; C10 on C9 equatorial", "delta_e_kj_per_mol": 2.1}
{"conformer": "3", "shape": "O1-C2-C3-C4 7°; C2-C3-C4-C5 73°; O8-C9-C10-N11 -171°; C10-N11-O12-H29 -179°; C9-C10-N13-O14 87°; C3 on C4 axial; C10 on C9 equatorial", "delta_e_kj_per_mol": 3.2}
{"conformer": "4", "shape": "O1-C2-C3-C4 2°; C2-C3-C4-C5 73°; O8-C9-C10-N11 3°; C10-N11-O12-H29 179°; C9-C10-N13-O14 -100°; C3 on C4 axial; C10 on C9 equatorial", "delta_e_kj_per_mol": 3.2}
{"conformer": "5", "shape": "O1-C2-C3-C4 -77°; C2-C3-C4-C5 79°; O8-C9-C10-N11 141°; C10-N11-O12-H29 177°; C9-C10-N13-O14 -65°; C3 on C4 axial; C10 on C9 equatorial", "delta_e_kj_per_mol": 6.7}

O=C(C[C@H]1COCO[C@@H]1/C(=N/O)[N+](=O)[O-])c1nnon1

{"conformer": "1", "shape": "O1-C2-C3-C4 -2°; C2-C3-C4-C5 169°; O8-C9-C10-N11 -139°; C10-N11-O12-H29 178°; C9-C10-N13-O14 73°; C3 on C4 axial; C10 on C9 axial", "delta_e_kj_per_mol": 0.0}
{"conformer": "2", "shape": "O1-C2-C3-C4 1°; C2-C3-C4-C5 71°; O8-C9-C10-N11 123°; C10-N11-O12-H29 179°; C9-C10-N13-O14 103°; C3 on C4 equatorial; C10 on C9 equatorial", "delta_e_kj_per_mol": 3.6}
{"conformer": "3", "shape": "O1-C2-C3-C4 5°; C2-C3-C4-C5 72°; O8-C9-C10-N11 -139°; C10-N11-O12-H29 179°; C9-C10-N13-O14 73°; C3 on C4 axial; C10 on C9 axial", "delta_e_kj_per_mol": 3.7}
{"conformer": "4", "shape": "O1-C2-C3-C4 2°; C2-C3-C4-C5 -68°; O8-C9-C10-N11 -123°; C10-N11-O12-H29 180°; C9-C10-N13-O14 -114°; C3 on C4 equatorial; C10 on C9 equatorial", "delta_e_kj_per_mol": 8.5}
{"conformer": "5", "shape": "O1-C2-C3-C4 -38°; C2-C3-C4-C5 161°; O8-C9-C10-N11 147°; C10-N11-O12-H29 179°; C9-C10-N13-O14 111°; C3 on C4 equatorial; C10 on C9 equatorial", "delta_e_kj_per_mol": 9.0}

O=C(C[C@H]1COCO[C@@H]1/C(=N\O)[N+](=O)[O-])c1nnon1

{"conformer": "1", "shape": "O1-C2-C3-C4 10°; C2-C3-C4-C5 -65°; O8-C9-C10-N11 146°; C10-N11-O12-H29 -174°; C9-C10-N13-O14 -62°; C3 on C4 equatorial; C10 on C9 equatorial", "delta_e_kj_per_mol": 0.0}
{"conformer": "2", "shape": "O1-C2-C3-C4 -12°; C2-C3-C4-C5 162°; O8-C9-C10-N11 143°; C10-N11-O12-H29 -175°; C9-C10-N13-O14 131°; C3 on C4 equatorial; C10 on C9 equatorial", "delta_e_kj_per_mol": 1.5}
{"conformer": "3", "shape": "O1-C2-C3-C4 2°; C2-C3-C4-C5 70°; O8-C9-C10-N11 140°; C10-N11-O12-H29 -177°; C9-C10-N13-O14 120°; C3 on C4 equatorial; C10 on C9 equatorial", "delta_e_kj_per_mol": 3.1}
{"conformer": "4", "shape": "O1-C2-C3-C4 -12°; C2-C3-C4-C5 162°; O8-C9-C10-N11 143°; C10-N11-O12-H29 -175°; C9-C10-N13-O14 -50°; C3 on C4 equatorial; C10 on C9 equatorial", "delta_e_kj_per_mol": 4.6}
{"conformer": "5", "shape": "O1-C2-C3-C4 -100°; C2-C3-C4-C5 68°; O8-C9-C10-N11 140°; C10-N11-O12-H29 -177°; C9-C10-N13-O14 128°; C3 on C4 equatorial; C10 on C9 equatorial", "delta_e_kj_per_mol": 5.4}

O=C(C[C@H]1CSCN1/C=N/O)c1cccnc1

{"conformer": "1", "shape": "O1-C2-C3-C4 -93°; C2-C3-C4-C5 71°; C7-N8-C9-N10 152°; C9-N10-O11-H26 -178°; O1-C2-C12-C13 -6°", "delta_e_kj_per_mol": 0.0}
{"conformer": "2", "shape": "O1-C2-C3-C4 1°; C2-C3-C4-C5 74°; C7-N8-C9-N10 -7°; C9-N10-O11-H26 180°; O1-C2-C12-C13 1°", "delta_e_kj_per_mol": 1.1}
{"conformer": "3", "shape": "O1-C2-C3-C4 95°; C2-C3-C4-C5 -48°; C7-N8-C9-N10 -165°; C9-N10-O11-H26 -179°; O1-C2-C12-C13 -10°", "delta_e_kj_per_mol": 2.1}
{"conformer": "4", "shape": "O1-C2-C3-C4 1°; C2-C3-C4-C5 75°; C7-N8-C9-N10 -7°; C9-N10-O11-H26 178°; O1-C2-C12-C13 -179°", "delta_e_kj_per_mol": 3.5}
{"conformer": "5", "shape": "O1-C2-C3-C4 -1°; C2-C3-C4-C5 72°; C7-N8-C9-N10 -164°; C9-N10-O11-H26 -176°; O1-C2-C12-C13 179°", "delta_e_kj_per_mol": 3.6}